## Conformers (computed, isolated molecules, atoms numbered as in the SMILES, hydrogens last, ±0.4 kJ/mol)

### O=C(O)[C@@H](CCl)Nc1ccccc1

| conformer | shape | energy above the lowest (kJ/mol) |
| --- | --- | --- |
| 1 | O1-C2-O3-H14 178°; O1-C2-C4-C5 75°; C2-C4-C5-Cl6 -178°; C2-C4-N7-C8 88°; C4-N7-C8-C9 -28° | 0.00 |
| 2 | O1-C2-O3-H14 1°; O1-C2-C4-C5 -111°; C2-C4-C5-Cl6 63°; C2-C4-N7-C8 64°; C4-N7-C8-C9 22° | 2.51 |
| 3 | O1-C2-O3-H14 -175°; O1-C2-C4-C5 26°; C2-C4-C5-Cl6 -171°; C2-C4-N7-C8 -82°; C4-N7-C8-C9 41° | 3.18 |
| 4 | O1-C2-O3-H14 1°; O1-C2-C4-C5 -70°; C2-C4-C5-Cl6 -67°; C2-C4-N7-C8 176°; C4-N7-C8-C9 159° | 4.91 |
| 5 | O1-C2-O3-H14 1°; O1-C2-C4-C5 -65°; C2-C4-C5-Cl6 -60°; C2-C4-N7-C8 66°; C4-N7-C8-C9 22° | 6.75 |

### COC(=O)O[C@@]1(C(=O)c2nnon2)CO[C@H](C(F)F)N1

| conformer | shape | energy above the lowest (kJ/mol) |
| --- | --- | --- |
| 1 | C1-O2-C3-O4 -1°; O2-C3-O5-C6 166°; C3-O5-C6-C7 50°; O5-C6-C7-O8 -143°; C6-C7-C9-N10 -167°; hydrogen bond N20-H···O8 2.14 Å | 0.00 |
| 2 | C1-O2-C3-O4 -1°; O2-C3-O5-C6 -175°; C3-O5-C6-C7 65°; O5-C6-C7-O8 12°; C6-C7-C9-N10 -32°; hydrogen bond N20-H···O4 2.20 Å | 2.76 |
| 3 | C1-O2-C3-O4 -2°; O2-C3-O5-C6 167°; C3-O5-C6-C7 49°; O5-C6-C7-O8 -143°; C6-C7-C9-N10 -166°; hydrogen bond N20-H···O8 2.13 Å | 3.71 |
| 4 | C1-O2-C3-O4 -1°; O2-C3-O5-C6 168°; C3-O5-C6-C7 53°; O5-C6-C7-O8 -143°; C6-C7-C9-N10 20°; hydrogen bond N20-H···O8 2.17 Å | 5.73 |
| 5 | C1-O2-C3-O4 0°; O2-C3-O5-C6 -173°; C3-O5-C6-C7 175°; O5-C6-C7-O8 -129°; C6-C7-C9-N10 20°; hydrogen bond N20-H···O8 2.13 Å | 9.45 |